Relaxed molecules: calculated positions (Å); atoms in the order of the SMILES, hydrogens last

C=CC/C=C/S[C@H](C=C)CC(C)=O

atom x y z
C1 -1.802 -3.607 0.807
C2 -0.664 -2.973 0.532
C3 0.363 -2.597 1.552
C4 0.594 -1.115 1.671
C5 -0.223 -0.183 1.172
S6 0.010 1.527 1.475
C7 -0.459 2.209 -0.162
C8 -1.906 1.941 -0.424
C9 -2.391 1.202 -1.421
C10 0.495 1.731 -1.245
C11 1.910 2.205 -0.948
C12 2.975 1.153 -0.839
O13 2.139 3.386 -0.811
H14 -2.054 -3.890 1.821
H15 -2.509 -3.860 0.030
H16 -0.447 -2.695 -0.495
H17 1.317 -3.070 1.298
H18 0.076 -3.000 2.527
H19 1.471 -0.803 2.228
H20 -1.114 -0.455 0.616
H21 -0.304 3.280 -0.018
H22 -2.588 2.377 0.297
H23 -3.456 1.049 -1.527
H24 -1.751 0.737 -2.159
H25 0.198 2.162 -2.204
H26 0.464 0.644 -1.333
H27 2.701 0.462 -0.039
H28 3.019 0.575 -1.764
H29 3.938 1.609 -0.635

C[S@](=O)[C@H]1C(=O)NC(=O)[C@H]1CF

atom x y z
C1 2.002 -1.866 0.705
S2 1.413 -0.175 0.712
O3 0.634 0.027 1.958
C4 0.158 -0.325 -0.624
C5 -0.926 -1.289 -0.168
O6 -0.868 -2.493 -0.136
N7 -1.998 -0.527 0.242
C8 -1.860 0.829 0.011
O9 -2.637 1.683 0.347
C10 -0.583 1.010 -0.797
C11 0.132 2.294 -0.440
F12 1.190 2.468 -1.320
H13 2.469 -2.072 -0.257
H14 2.746 -1.910 1.497
H15 1.182 -2.552 0.897
H16 0.667 -0.681 -1.515
H17 -2.797 -0.924 0.708
H18 -0.898 1.092 -1.841
H19 0.526 2.280 0.575
H20 -0.551 3.132 -0.548